Reaction energies (calculated, gas phase, 298.15 K, from a machine-learned potential, ±0.04 eV)

reaction: type | heat of reaction (eV)
CC(=O)OCNS(=O)(=O)CCc1ccccc1 + ClCl (chlorine) ⇌ CC(=O)OCNS(=O)(=O)C(Cl)Cc1ccccc1 + Cl (hydrogen chloride): chlorination of a saturated carbon | -1.041